Computed positions (Å), relaxed positions (Å), forces (eV/Å, ±0.009) and work on the way back, half of force times distance (eV), distorted molecules. Atoms in the order of the SMILES, hydrogens last

C#CCC(O)(OC)OC:

atom x y z x0 y0 z0 Fx Fy Fz work
C1 0.734 -2.705 1.864 0.734 -2.705 1.864 -0.007 0.021 -0.002 0.000
C2 0.531 -1.529 1.694 0.531 -1.529 1.694 0.087 -0.089 -0.009 0.000
C3 0.284 -0.113 1.454 0.284 -0.113 1.454 5.579 -1.509 -1.869 0.000
C4 0.451 0.254 -0.024 0.451 0.254 -0.024 0.155 -0.002 -0.025 0.000
O5 1.762 0.074 -0.447 1.762 0.074 -0.447 -0.007 0.007 -0.026 0.000
O6 0.129 1.596 -0.099 0.129 1.596 -0.099 -0.011 -0.019 0.022 0.000
C7 0.303 2.174 -1.390 0.303 2.174 -1.390 -0.025 0.003 -0.009 0.000
O8 -0.325 -0.537 -0.882 -0.325 -0.537 -0.882 -0.011 -0.010 -0.010 0.000
C9 -1.713 -0.557 -0.591 -1.713 -0.557 -0.591 0.028 0.001 0.028 0.000
H10 0.912 -3.739 2.027 0.912 -3.739 2.027 0.001 0.003 0.001 0.000
H11 0.993 0.497 2.009 0.993 0.497 2.009 0.107 -0.016 -0.033 0.000
H12 -0.597 0.129 1.744 -0.718 0.161 1.784 -5.902 1.604 1.927 0.421
H13 1.856 -0.856 -0.671 1.856 -0.856 -0.671 0.005 -0.005 -0.001 0.000
H14 -0.259 1.621 -2.142 -0.259 1.621 -2.142 0.009 0.006 0.006 0.000
H15 -0.081 3.186 -1.313 -0.081 3.186 -1.313 0.006 -0.007 0.001 0.000
H16 1.355 2.193 -1.665 1.355 2.193 -1.665 0.005 0.000 0.000 0.000
H17 -1.923 -1.160 0.294 -1.923 -1.160 0.294 0.006 0.002 0.005 0.000
H18 -2.096 0.453 -0.449 -2.096 0.453 -0.449 -0.013 0.020 0.003 0.000
H19 -2.197 -1.010 -1.450 -2.197 -1.010 -1.450 -0.011 -0.007 -0.010 0.000

Sum of the work: 0.421 eV. Energy above the relaxed shape: 0.368 eV

C=CCOC/C=C\CCO:

atom x y z x0 y0 z0 Fx Fy Fz work
C1 -0.713 3.584 0.415 -0.640 3.580 0.424 0.515 -0.143 2.141 0.029
C2 -0.905 2.753 1.476 -0.910 2.781 1.453 -0.124 2.601 -0.981 0.048
C3 -1.079 1.298 1.359 -1.072 1.293 1.356 4.052 -0.407 0.908 0.014
O4 -0.718 0.763 0.097 -0.698 0.760 0.100 0.348 0.803 0.527 0.003
C5 0.702 0.662 -0.001 0.716 0.574 -0.017 -0.331 -3.761 -1.057 0.172
C6 0.959 0.059 -1.406 0.969 -0.009 -1.367 0.321 -2.255 1.858 0.115
C7 1.139 -1.292 -1.621 1.136 -1.310 -1.619 -0.139 1.569 0.299 -0.014
C8 1.098 -2.453 -0.631 1.105 -2.433 -0.623 0.111 2.587 0.609 0.029
C9 -0.309 -2.912 -0.391 -0.316 -2.944 -0.383 -1.703 -0.371 -0.593 0.010
O10 -1.094 -2.019 0.388 -1.087 -2.063 0.405 0.202 -1.520 0.538 0.039
H11 -0.522 4.640 0.607 -0.550 4.648 0.555 -0.362 -0.213 -0.105 0.007
H12 -0.523 3.241 -0.564 -0.512 3.178 -0.572 -0.048 -0.471 -0.887 0.018
H13 -1.065 3.273 2.445 -1.048 3.199 2.443 0.213 -0.862 -0.534 0.034
H14 -2.044 1.073 1.502 -2.121 1.028 1.499 -3.667 -1.073 0.594 0.164
H15 -0.465 0.794 2.207 -0.506 0.800 2.153 -0.906 0.513 -1.291 0.055
H16 1.023 -0.088 0.797 1.050 -0.096 0.779 -0.142 0.933 -0.912 0.003
H17 1.236 1.551 0.120 1.224 1.534 0.102 0.420 1.649 0.299 -0.019
H18 0.970 0.719 -2.239 0.957 0.686 -2.198 -0.023 0.451 -0.522 -0.018
H19 1.272 -1.579 -2.655 1.252 -1.604 -2.657 -0.008 -0.070 -0.154 0.001
H20 1.654 -3.261 -0.994 1.713 -3.258 -0.999 0.860 -1.204 -0.826 0.026
H21 1.605 -2.162 0.325 1.521 -2.133 0.338 -0.716 -0.206 -0.592 0.023
H22 -0.251 -3.809 0.215 -0.276 -3.880 0.172 -0.183 -0.258 -0.035 0.012
H23 -0.878 -3.186 -1.375 -0.804 -3.145 -1.342 1.170 0.506 1.474 0.078
H24 -1.140 -1.157 0.017 -1.100 -1.185 0.000 0.138 1.203 -0.758 -0.008

Sum of the work: 0.820 eV. Energy above the relaxed shape: 0.808 eV